Computed conformers (gas phase, atoms numbered as in the SMILES, hydrogens last, machine-learned potential, ±0.4 kJ/mol)

C[C@@]1(Cl)CO[C@H](C(=O)O)[C@]1(C)Oc1nnon1:

conformer: shape | ΔE (kJ/mol)
- 1: O5-C6-C7-O8 174°; C6-C7-O9-H24 0°; C6-C10-O12-C13 176°; C10-O12-C13-N14 -39°; hydrogen bond O9-H···O5 1.96 Å | 0.0
- 2: O5-C6-C7-O8 -175°; C6-C7-O9-H24 -6°; C6-C10-O12-C13 63°; C10-O12-C13-N14 -176°; hydrogen bond O9-H···O5 1.93 Å | 1.9
- 3: O5-C6-C7-O8 167°; C6-C7-O9-H24 -179°; C6-C10-O12-C13 175°; C10-O12-C13-N14 -37° | 6.3
- 4: O5-C6-C7-O8 1°; C6-C7-O9-H24 -179°; C6-C10-O12-C13 61°; C10-O12-C13-N14 -179° | 7.2

C[C@]1(Cl)CO[C@](C)(N)[C@@H](O)[C@@H]1[N+](=O)[O-]:

- 1: O5-C6-N8-H23 73°; C6-C9-O10-H26 -56°; C9-C11-N12-O13 133°; C1 on C2 axial; Cl3 on C2 equatorial; C7 on C6 axial; N8 on C6 equatorial; O10 on C9 equatorial; N12 on C11 equatorial | 0.0
- 2: O5-C6-N8-H23 -173°; C6-C9-O10-H26 -157°; C9-C11-N12-O13 148°; C1 on C2 axial; Cl3 on C2 equatorial; C7 on C6 axial; N8 on C6 equatorial; O10 on C9 equatorial; N12 on C11 equatorial | 13.6
- 3: O5-C6-N8-H23 69°; C6-C9-O10-H26 -155°; C9-C11-N12-O13 148°; C1 on C2 axial; Cl3 on C2 equatorial; C7 on C6 axial; N8 on C6 equatorial; O10 on C9 equatorial; N12 on C11 equatorial | 13.9
- 4: O5-C6-N8-H23 60°; C6-C9-O10-H26 63°; C9-C11-N12-O13 -83°; C1 on C2 equatorial; Cl3 on C2 axial; C7 on C6 equatorial; N8 on C6 axial; O10 on C9 axial; N12 on C11 axial; hydrogen bond N8-H···O13 2.03 Å | 15.8
- 5: O5-C6-N8-H23 -171°; C6-C9-O10-H26 -166°; C9-C11-N12-O13 157°; hydrogen bond O10-H···O14 2.20 Å | 17.9

C[C@@]1(Cl)CO[C@](C)(N)[C@H](O)[C@@H]1[N+](=O)[O-]:

- 1: O5-C6-N8-H23 48°; C6-C9-O10-H26 -178°; C9-C11-N12-O13 -21°; hydrogen bond O10-H···O13 2.06 Å | 0.0
- 2: O5-C6-N8-H23 54°; C6-C9-O10-H26 -72°; C9-C11-N12-O13 59°; C1 on C2 equatorial; Cl3 on C2 axial; C7 on C6 axial; N8 on C6 equatorial; O10 on C9 axial; N12 on C11 equatorial | 5.5
- 3: O5-C6-N8-H23 57°; C6-C9-O10-H26 -169°; C9-C11-N12-O13 -31°; C1 on C2 equatorial; Cl3 on C2 axial; C7 on C6 axial; N8 on C6 equatorial; O10 on C9 axial; N12 on C11 equatorial; hydrogen bond O10-H···O13 1.97 Å | 6.3
- 4: O5-C6-N8-H23 -125°; C6-C9-O10-H26 -177°; C9-C11-N12-O13 -21°; hydrogen bond O10-H···O13 2.03 Å | 9.0
- 5: O5-C6-N8-H23 79°; C6-C9-O10-H26 -21°; C9-C11-N12-O13 133°; hydrogen bond N8-H···O14 2.06 Å; hydrogen bond O10-H···N8 1.98 Å | 17.9

C[C@@]1(Cl)CO[C@](C)(N)[C@@H](O)[C@H]1[N+](=O)[O-]:

- 1: O5-C6-N8-H23 61°; C6-C9-O10-H26 163°; C9-C11-N12-O13 53°; C1 on C2 axial; Cl3 on C2 equatorial; C7 on C6 equatorial; N8 on C6 axial; O10 on C9 axial; N12 on C11 equatorial; hydrogen bond O10-H···O13 1.93 Å | 0.0
- 2: O5-C6-N8-H23 -50°; C6-C9-O10-H26 -179°; C9-C11-N12-O13 31°; hydrogen bond O10-H···O13 2.03 Å | 12.0
- 3: O5-C6-N8-H23 36°; C6-C9-O10-H26 -178°; C9-C11-N12-O13 -156°; hydrogen bond O10-H···O14 2.05 Å | 14.2

C[C@]1(Cl)CS[C@H](Cl)[C@]2(Cl)C[C@]12[C@@H](O)[C@H](O)C(F)(F)C(F)(F)F:

- 1: C10-C11-C12-O13 143°; C11-C12-O13-H32 55°; C11-C12-C14-O15 -166°; C12-C14-O15-H34 24°; C12-C14-C16-F17 -72°; hydrogen bond O15-H···O13 1.95 Å | 0.0
- 2: C10-C11-C12-O13 -123°; C11-C12-O13-H32 -70°; C11-C12-C14-O15 -66°; C12-C14-O15-H34 -54°; C12-C14-C16-F17 76° | 6.7
- 3: C10-C11-C12-O13 157°; C11-C12-O13-H32 -56°; C11-C12-C14-O15 177°; C12-C14-O15-H34 46°; C12-C14-C16-F17 -70°; hydrogen bond O15-H···O13 2.09 Å | 8.0
- 4: C10-C11-C12-O13 137°; C11-C12-O13-H32 48°; C11-C12-C14-O15 -168°; C12-C14-O15-H34 32°; C12-C14-C16-F17 -46°; hydrogen bond O15-H···O13 1.96 Å | 9.6
- 5: C10-C11-C12-O13 12°; C11-C12-O13-H32 71°; C11-C12-C14-O15 -104°; C12-C14-O15-H34 -68°; C12-C14-C16-F17 -47° | 12.0

C[C@]1(Cl)CS[C@@H](Cl)[C@]2(Cl)C[C@]12[C@H](O)[C@H](O)C(F)(F)C(F)(F)F:

- 1: C10-C11-C12-O13 -73°; C11-C12-O13-H32 173°; C11-C12-C14-O15 -56°; C12-C14-O15-H34 77°; C12-C14-C16-F17 -66° | 0.0
- 2: C10-C11-C12-O13 126°; C11-C12-O13-H32 71°; C11-C12-C14-O15 -66°; C12-C14-O15-H34 -174°; C12-C14-C16-F17 165° | 3.5
- 3: C10-C11-C12-O13 23°; C11-C12-O13-H32 70°; C11-C12-C14-O15 -164°; C12-C14-O15-H34 -57°; C12-C14-C16-F17 76° | 6.0
- 4: C10-C11-C12-O13 120°; C11-C12-O13-H32 58°; C11-C12-C14-O15 48°; C12-C14-O15-H34 44°; C12-C14-C16-F17 61° | 7.8
- 5: C10-C11-C12-O13 116°; C11-C12-O13-H32 55°; C11-C12-C14-O15 -61°; C12-C14-O15-H34 -176°; C12-C14-C16-F17 -75° | 14.1